**Reaction energies (calculated, gas phase, 298.15 K, ±0.5 kcal/mol)**

{"reaction": "SC1C=CCC1 ⇌ SC1C=CC=C1 + [H][H]", "type": "reverse of the hydrogenation of the C=C bond", "delta_h_kcal_per_mol": 25.9}
{"reaction": "SC1C=CCC1Br ⇌ SC1C=CC=C1 + Br", "type": "reverse of the addition of hydrogen bromide to the C=C bond", "delta_h_kcal_per_mol": 14.1}
{"reaction": "O=S(=O)(CO)NCCO ⇌ O=CCNS(=O)(=O)CO + [H][H]", "type": "reverse of the hydrogenation of the C=O bond", "delta_h_kcal_per_mol": 18.1}
{"reaction": "O=CCNS(=O)(=O)C(O)Cl + Cl ⇌ O=CCNS(=O)(=O)CO + ClCl", "type": "reverse of the chlorination of a saturated carbon", "delta_h_kcal_per_mol": 29.0}